**Computed conformers (isolated molecules, atoms numbered as in the SMILES, hydrogens last, ±0.1 kcal/mol)**

**CC(C)NC(=O)[C@]1(S(=O)(=O)Nc2nnc[nH]2)[C@@H](CCO)[C@@H]1C(N)=O**

conformer: shape | relative energy (kcal/mol)
1: C1-C2-N4-C5 66°; C2-N4-C5-O6 -4°; N4-C5-C7-S8 18°; C5-C7-S8-O9 -169°; C7-S8-N11-C12 -62°; hydrogen bond N4-H···O10 1.91 Å; hydrogen bond N16-H···O24 1.75 Å | 0.00
2: C1-C2-N4-C5 -158°; C2-N4-C5-O6 -3°; N4-C5-C7-S8 -21°; C5-C7-S8-O9 39°; C7-S8-N11-C12 54°; hydrogen bond N4-H···O9 1.93 Å; hydrogen bond N16-H···O20 1.86 Å | 2.00
3: C1-C2-N4-C5 -125°; C2-N4-C5-O6 -2°; N4-C5-C7-S8 -115°; C5-C7-S8-O9 178°; C7-S8-N11-C12 -83°; hydrogen bond N4-H···O24 1.89 Å; hydrogen bond N11-H···O6 2.08 Å; hydrogen bond N16-H···O9 2.27 Å | 3.87
4: C1-C2-N4-C5 -79°; C2-N4-C5-O6 0°; N4-C5-C7-S8 -157°; C5-C7-S8-O9 55°; C7-S8-N11-C12 -160°; hydrogen bond N4-H···O24 1.81 Å; hydrogen bond N11-H···O6 1.99 Å; hydrogen bond N16-H···O10 2.14 Å | 4.39
5: C1-C2-N4-C5 -79°; C2-N4-C5-O6 2°; N4-C5-C7-S8 -55°; C5-C7-S8-O9 -159°; C7-S8-N11-C12 -147°; hydrogen bond N4-H···O10 2.22 Å; hydrogen bond N16-H···O20 1.86 Å; hydrogen bond O20-H···O9 2.09 Å | 5.04

**CC(C)NC(=O)[C@@]1(S(=O)(=O)Nc2nnc[nH]2)[C@@H](C(N)=O)[C@H]1CCO**

1: C1-C2-N4-C5 160°; C2-N4-C5-O6 -5°; N4-C5-C7-S8 116°; C5-C7-S8-O9 -179°; C7-S8-N11-C12 87°; hydrogen bond N11-H···O6 2.03 Å; hydrogen bond N19-H···N13 2.04 Å | 0.00
2: C1-C2-N4-C5 -159°; C2-N4-C5-O6 -1°; N4-C5-C7-S8 -104°; C5-C7-S8-O9 174°; C7-S8-N11-C12 92°; hydrogen bond N4-H···O20 2.02 Å; hydrogen bond N16-H···O20 1.85 Å; hydrogen bond N19-H···O24 1.86 Å | 1.68
3: C1-C2-N4-C5 -89°; C2-N4-C5-O6 0°; N4-C5-C7-S8 -70°; C5-C7-S8-O9 63°; C7-S8-N11-C12 -69°; hydrogen bond N16-H···O6 1.82 Å | 2.16
4: C1-C2-N4-C5 -81°; C2-N4-C5-O6 2°; N4-C5-C7-S8 -148°; C5-C7-S8-O9 50°; C7-S8-N11-C12 -71°; hydrogen bond N4-H···O20 1.77 Å; hydrogen bond N11-H···O6 1.95 Å | 3.02
5: C1-C2-N4-C5 -160°; C2-N4-C5-O6 6°; N4-C5-C7-S8 -146°; C5-C7-S8-O9 47°; C7-S8-N11-C12 85°; hydrogen bond N4-H···O20 1.78 Å; hydrogen bond N16-H···O9 2.21 Å | 7.41

**NCC[C@H](O)[C@@H](O)C(=O)O**

1: H11-N1-C2-C3 -58°; N1-C2-C3-C4 -75°; C2-C3-C4-O5 -166°; C3-C4-O5-H18 -149°; C3-C4-C6-O7 139°; hydrogen bond O5-H···O7 1.88 Å; hydrogen bond O7-H···O9 1.90 Å; hydrogen bond O10-H···N1 1.65 Å | 0.00
2: H11-N1-C2-C3 -170°; N1-C2-C3-C4 65°; C2-C3-C4-O5 -63°; C3-C4-O5-H18 36°; C3-C4-C6-O7 64°; hydrogen bond O5-H···N1 1.90 Å | 0.68
3: H11-N1-C2-C3 68°; N1-C2-C3-C4 180°; C2-C3-C4-O5 -59°; C3-C4-O5-H18 -69°; C3-C4-C6-O7 64°; hydrogen bond O7-H···O9 2.04 Å | 2.65
4: H11-N1-C2-C3 -61°; N1-C2-C3-C4 -180°; C2-C3-C4-O5 -60°; C3-C4-O5-H18 -70°; C3-C4-C6-O7 64°; hydrogen bond O7-H···O9 2.04 Å | 2.72
5: H11-N1-C2-C3 79°; N1-C2-C3-C4 -56°; C2-C3-C4-O5 -50°; C3-C4-O5-H18 -168°; C3-C4-C6-O7 169°; hydrogen bond O5-H···O7 2.13 Å; hydrogen bond O7-H···O9 2.08 Å | 2.97

**C=CCN[C@H](C(=O)O)C(F)F**

1: C1-C2-C3-N4 -7°; C2-C3-N4-C5 -71°; C3-N4-C5-C6 -89°; N4-C5-C6-O7 168°; C5-C6-O8-H19 -1°; hydrogen bond O8-H···N4 1.92 Å | 0.00
2: C1-C2-C3-N4 122°; C2-C3-N4-C5 -72°; C3-N4-C5-C6 -71°; N4-C5-C6-O7 -21°; C5-C6-O8-H19 178° | 0.03
3: C1-C2-C3-N4 -122°; C2-C3-N4-C5 -178°; C3-N4-C5-C6 -68°; N4-C5-C6-O7 -24°; C5-C6-O8-H19 178° | 0.54
4: C1-C2-C3-N4 6°; C2-C3-N4-C5 -178°; C3-N4-C5-C6 -69°; N4-C5-C6-O7 -24°; C5-C6-O8-H19 178° | 0.94
5: C1-C2-C3-N4 -115°; C2-C3-N4-C5 55°; C3-N4-C5-C6 -91°; N4-C5-C6-O7 -10°; C5-C6-O8-H19 178° | 1.33

**COc1ccc(/C=C/C2CC2)cc1**

1: C1-O2-C3-C4 179°; C5-C6-C7-C8 169°; C7-C8-C9-C10 -146° | 0.00
2: C1-O2-C3-C4 1°; C5-C6-C7-C8 -169°; C7-C8-C9-C10 93° | 0.93
3: C1-O2-C3-C4 1°; C5-C6-C7-C8 -18°; C7-C8-C9-C10 -20° | 1.11
4: C1-O2-C3-C4 0°; C5-C6-C7-C8 16°; C7-C8-C9-C10 -18° | 1.26

**COc1ccc(/C=C\C2CC2)cc1**

1: C1-O2-C3-C4 178°; C5-C6-C7-C8 37°; C7-C8-C9-C10 -130° | 0.00
2: C1-O2-C3-C4 179°; C5-C6-C7-C8 147°; C7-C8-C9-C10 -161° | 0.01
3: C1-O2-C3-C4 2°; C5-C6-C7-C8 -149°; C7-C8-C9-C10 46° | 1.36
4: C1-O2-C3-C4 -179°; C5-C6-C7-C8 150°; C7-C8-C9-C10 -47° | 1.37